## Deprotonation enthalpies, computed (isolated molecules, 298.15 K, ±2 kJ/mol)

### CC(=O)CNS(=O)(=O)c1cccc(F)c1

ion formed: atom; deprotonation enthalpy (kJ/mol)
CC(=O)C[N-]S(=O)(=O)c1cccc(F)c1: N; 1397.3
CC(=O)[CH-]NS(=O)(=O)c1cccc(F)c1: C; 1427.8
[CH2-]C(=O)CNS(=O)(=O)c1cccc(F)c1: C; 1445.1

### COC(=O)CC=CC(=O)CC(C)C

COC(=O)[CH-]C=CC(=O)CC(C)C: C; 1411.2
COC(=O)CC=CC(=O)[CH-]C(C)C: C; 1498.1